**Computed deprotonation enthalpy by substituent (isolated molecules, 298.15 K, ±0.6 kcal/mol)**

substituent: molecule, product, deprotonation enthalpy (kcal/mol)
- methylsulfonyl: CS(=O)(=O)C(NC(=O)c1ccccc1)[N+](=O)[O-], CS(=O)(=O)C([N-]C(=O)c1ccccc1)[N+](=O)[O-], 324.5
- bromo: O=C(NC(Br)[N+](=O)[O-])c1ccccc1, O=C([N-]C(Br)[N+](=O)[O-])c1ccccc1, 325.4
- hydroxy: O=C(NC(O)[N+](=O)[O-])c1ccccc1, O=C([N-]C(O)[N+](=O)[O-])c1ccccc1, 328.2
- acetoxy: CC(=O)OC(NC(=O)c1ccccc1)[N+](=O)[O-], CC(=O)OC([N-]C(=O)c1ccccc1)[N+](=O)[O-], 331.1
- carbamoyl: NC(=O)C(NC(=O)c1ccccc1)[N+](=O)[O-], NC(=O)C([N-]C(=O)c1ccccc1)[N+](=O)[O-], 331.1